## Computed isomers (isolated molecules, 298.15 K)

### C7H12F2O2 (±0.5 kcal/mol)

isomer,enthalpy above the lowest of these (kcal/mol)
CC[C@@H](CC(F)F)OC(C)=O,0.0
CC[C@@H](C)OC(=O)CC(F)F,1.0
CCO[C@@]1(C(F)F)CCCO1,23.7

### C14H17NO2 (±0.3 kcal/mol)

isomer,enthalpy above the lowest of these (kcal/mol)
COc1ccc(/C(=C/NC(C)=O)C2CC2)cc1,0.0
COc1ccc(/C(=C\NC(C)=O)C2CC2)cc1,0.4

### C16H25N3O (±0.3 kcal/mol)

isomer,enthalpy above the lowest of these (kcal/mol)
N[C@@H]1C[C@@H](Cc2ccccc2)[C@@H]2CCCCN[C@@]12NO,0.0
N[C@@H]1C[C@H](Cc2ccccc2)[C@@H]2CCCCN[C@@]12NO,2.7
N[C@@H]1C[C@@H](Cc2ccccc2)[C@H]2CCCCN[C@]12NO,3.5

### C8H13NOSi (±0.2 kcal/mol)

isomer,enthalpy above the lowest of these (kcal/mol)
C#C/C=N/C(=O)C[Si](C)(C)C,0.0
C#C/C=N\C(=O)C[Si](C)(C)C,0.7

### C9H12O2 (±0.5 kcal/mol)

isomer,enthalpy above the lowest of these (kcal/mol)
CC(=O)[C@@H]1C=CCC[C@H]1C=O,0.0
O=C(O)[C@@H]1C[C@H]1/C=C/C1CC1,22.3
O=C(O)[C@@H]1C=C(C2CCC2)C1,23.8

### C5H8O3S (±0.19 kcal/mol)

isomer,enthalpy above the lowest of these (kcal/mol)
C[S@@](=O)/C=C(\O)CC=O,0.0
C[S@@](=O)/C=C(/O)CC=O,5.9

### C9H18FN (±0.2 kcal/mol)

isomer,enthalpy above the lowest of these (kcal/mol)
CN(/C=C/C(C)(C)C)CCF,0.0
CN(/C=C\C(C)(C)C)CCF,6.9

### C12H25N3O4S (±0.3 kcal/mol)

isomer,enthalpy above the lowest of these (kcal/mol)
CO[C@@]1(CCCO)[C@@H](NO)N[C@H]2SCC[C@@H](N)[C@H]2[C@H]1O,0.0
CO[C@@]1(CCCO)[C@@H](NO)N[C@H]2SCC[C@H](N)[C@H]2[C@@H]1O,3.4
CO[C@@]1(CCCO)[C@@H](NO)N[C@@H]2SCC[C@H](N)[C@H]2[C@@H]1O,5.4
CO[C@@]1(CCCO)[C@H](NO)N[C@@H]2SCC[C@@H](N)[C@@H]2[C@@H]1O,8.2